# Reaction enthalpies from bond strengths (computed, isolated molecules, 298.15 K, bond dissociation enthalpies in kJ/mol, machine-learned potential, ±2 kJ/mol)

NCN=CCC=O + ClCl -> O=CCl + NCN=CCCl; broken C-C in NCN=CCC=O 299.2, Cl-Cl in ClCl 242.0; formed C-Cl in O=CCl 347.1, C-Cl in NCN=CCCl 302.1; ΔH 541.2 - 649.2 = -108.0 kJ/mol

NCN=CCCl + OO -> NCO + ON=CCCl; broken C-N in NCN=CCCl 302.6, O-O in OO 209.5; formed C-O in NCO 386.6, N-O in ON=CCCl 263.1; ΔH 512.1 - 649.7 = -137.6 kJ/mol